# Computed reaction thermochemistry (gas phase, 298.15 K, machine-learned potential, ±0.6 kcal/mol)

reaction: type, ΔH (kcal/mol)
- Fc1csc(Cl)n1 + ClCl (chlorine) ⇌ Fc1nc(Cl)sc1Cl + Cl (hydrogen chloride): chlorination of the aromatic ring, -22.4
- Fc1csc(Cl)n1 + O[N+](=O)[O-] (nitric acid) ⇌ O=[N+]([O-])c1sc(Cl)nc1F + O (water): nitration of the aromatic ring with nitric acid, -19.9
- Fc1ccc(F)nc1 + ClCl (chlorine) ⇌ Fc1cc(Cl)c(F)cn1 + Cl (hydrogen chloride): chlorination of the aromatic ring, -26.0
- Fc1ccc(F)nc1 + O[N+](=O)[O-] (nitric acid) ⇌ O=[N+]([O-])c1nc(F)ccc1F + O (water): nitration of the aromatic ring with nitric acid, -21.1
- C=CC(=O)CF + ClCl (chlorine) ⇌ C=CC(=O)C(F)Cl + Cl (hydrogen chloride): chlorination of a saturated carbon, -28.5
- C=CC(=O)CF + O (water) ⇌ C=CC(O)(O)CF: hydration of the carbonyl group, -6.3
- N#CC=CCl + C (methane) ⇌ C=CCl (vinyl chloride) + CC#N (acetonitrile): exchange of groups with methane, 1.3
- N#CC=CCl + Br (hydrogen bromide) ⇌ N#CCC(Cl)Br: addition of hydrogen bromide to the C=C bond, -12.5
- CSc1nsc(C#N)n1 + O (water) ⇌ CSc1nsc(C(N)=O)n1: addition of water to the C≡N bond, -26.3
- CSc1nsc(C#N)n1 + ClCl (chlorine) ⇌ N#Cc1nc(SCCl)ns1 + Cl (hydrogen chloride): chlorination of a saturated carbon, -24.6
- C#CCCC(O)C(O)O ⇌ C#CCC=CC(O)O + O (water): loss of water, 14.4
- C#CCCC(O)C(O)O ⇌ C#CCCC(=O)C(O)O + [H][H] (hydrogen): loss of hydrogen from the alcohol, 18.5